Heats of reaction (computed, gas phase, 298.15 K, ±3 kJ/mol)

| reaction | type | ΔH (kJ/mol) | Gibbs energy of reaction (kJ/mol) |
| --- | --- | --- | --- |
| CCN1CCN(Cc2ccccc2)CC1 + C → CC + CN1CCN(Cc2ccccc2)CC1 | exchange of groups with methane | 14.6 | 10.9 |
| CCN1CCN(Cc2ccccc2)CC1 + ClCl → CCN1CCN(Cc2ccc(Cl)cc2)CC1 + Cl | chlorination of the aromatic ring | -118.8 | -115.5 |
| CCN1CCN(N)CC1 + ClCl → NN1CCN(CCCl)CC1 + Cl | chlorination of a saturated carbon | -117.2 | -116.4 |
| CCN1CCN(N)CC1 + ClCl → CCN1CCN(N)CC1Cl + Cl | chlorination of a saturated carbon | -136.4 | -132.5 |
| CCN1CCN(OC(C)=O)CC1 + ClCl → CC(=O)ON1CCN(CCCl)CC1 + Cl | chlorination of a saturated carbon | -132.0 | -129.8 |
| CCN1CCN(OC(C)=O)CC1 + C → CC + CCN1CCN(OC=O)CC1 | exchange of groups with methane | 22.7 | 21.3 |
| CCN1CCN(SC)CC1 + ClCl → CSN1CCN(CCCl)CC1 + Cl | chlorination of a saturated carbon | -114.8 | -111.4 |
| CCN1CCN(SC)CC1 + ClCl → CCN1CCN(SCCl)CC1 + Cl | chlorination of a saturated carbon | -114.6 | -111.6 |